Bond strengths (computed, isolated molecules, 298.15 K, some bonds left out, ±0.5 kcal/mol)

FCC1C=COC=C1:

bond	radicals formed	bond dissociation enthalpy (kcal/mol)
C-F	[F] + [CH2]C1C=COC=C1	113.6
C-C	[CH2]F + [CH]1C=COC=C1	66.3
C-H	F[CH]C1C=COC=C1 + [H]	100.1
C-H	FC[C]1C=COC=C1 + [H]	74.3
C-H	FCC1[C]=COC=C1 + [H]	114.1
C-H	FCC1C=[C]OC=C1 + [H]	113.9

CCCN(C)C(=O)CF:

bond	radicals formed	bond dissociation enthalpy (kcal/mol)
C-C	[CH3] + [CH2]CN(C)C(=O)CF	90.4
C-C	[CH2]C + [CH2]N(C)C(=O)CF	82.2
C-N	[CH2]CC + C[N]C(=O)CF	90.5
C-N	CCC[N]C(=O)CF + [CH3]	89.1
C-N	CCC[N]C + O=[C]CF	90.9
C-C	CCCN(C)[C]=O + [CH2]F	83.5
C-F	[CH2]C(=O)N(C)CCC + [F]	106.0
C-H	[CH2]CCN(C)C(=O)CF + [H]	101.7
C-H	C[CH]CN(C)C(=O)CF + [H]	99.2
C-H	CC[CH]N(C)C(=O)CF + [H]	94.3
C-H	[CH2]N(CCC)C(=O)CF + [H]	92.9
C-H	CCCN(C)C(=O)[CH]F + [H]	95.5

CP(C)C1NC1CCO:

bond	radicals formed	bond dissociation enthalpy (kcal/mol)
C-P	[CH3] + C[P]C1NC1CCO	74.3
C-P	C[P]C + OCCC1[CH]N1	79.1
C-C	CP(C)C1[CH]N1 + [CH2]CO	98.7
C-C	[CH2]C1NC1P(C)C + [CH2]O	86.6
C-O	[CH2]CC1NC1P(C)C + [OH]	96.3
C-H	[CH2]P(C)C1NC1CCO + [H]	98.1
C-H	CP(C)[C]1NC1CCO + [H]	98.0
N-H	CP(C)C1[N]C1CCO + [H]	95.1
C-H	CP(C)C1N[C]1CCO + [H]	104.4
C-H	CP(C)C1NC1[CH]CO + [H]	98.1
C-H	CP(C)C1NC1C[CH]O + [H]	97.0
O-H	CP(C)C1NC1CC[O] + [H]	106.8

CP(C)N(C=O)C(=O)O:

bond	radicals formed	bond dissociation enthalpy (kcal/mol)
C-P	[CH3] + C[P]N(C=O)C(=O)O	76.8
N-P	C[P]C + O=C[N]C(=O)O	96.0
C-N	CP(C)[N]C(=O)O + [CH]=O	83.7
C-N	CP(C)[N]C=O + O=[C]O	87.7
C-O	CP(C)N([C]=O)C=O + [OH]	110.2
C-H	[CH2]P(C)N(C=O)C(=O)O + [H]	99.6
C-H	CP(C)N([C]=O)C(=O)O + [H]	98.2